**Conformers of NCCNC(=O)CCc1ccccc1 (computed, isolated molecules, atoms numbered as in the SMILES, hydrogens last, ±0.004 eV)**

conformer: shape, ΔE (eV)
1: H15-N1-C2-C3 -159°; N1-C2-C3-N4 -55°; C2-C3-N4-C5 -84°; C3-N4-C5-O6 -8°; N4-C5-C7-C8 -122°, 0.000
2: H15-N1-C2-C3 157°; N1-C2-C3-N4 -57°; C2-C3-N4-C5 -110°; C3-N4-C5-O6 -14°; N4-C5-C7-C8 -116°, 0.016
3: H15-N1-C2-C3 -78°; N1-C2-C3-N4 -57°; C2-C3-N4-C5 -122°; C3-N4-C5-O6 -11°; N4-C5-C7-C8 -116°, 0.019
4: H15-N1-C2-C3 68°; N1-C2-C3-N4 -61°; C2-C3-N4-C5 -80°; C3-N4-C5-O6 -3°; N4-C5-C7-C8 -120°, 0.042
5: H15-N1-C2-C3 57°; N1-C2-C3-N4 179°; C2-C3-N4-C5 -79°; C3-N4-C5-O6 -5°; N4-C5-C7-C8 -117°, 0.107